## Computed isomers (gas phase, 298.15 K, ±0.2 kcal/mol)

### C15H27NO

| isomer | enthalpy above the lowest of these (kcal/mol) |
| --- | --- |
| C[C@H]1[C@H]2CC[C@]23CC[C@]3(C(C)(C)C)[C@@]1(C)NO | 0.0 |
| C[C@H]1[C@H]2CC[C@]23CC[C@@]3(C(C)(C)C)[C@]1(C)NO | 42.8 |
| C[C@H]1[C@H]2CC[C@@]23CC[C@@]3(C(C)(C)C)[C@]1(C)NO | 21.6 |

### C8H15FN2

| isomer | enthalpy above the lowest of these (kcal/mol) |
| --- | --- |
| C[C@H]1CC[C@@H]2CNCN[C@@]21F | 0.0 |
| C[C@H]1CC[C@H]2CNCN[C@]21F | 1.3 |
| C[C@H]1CC[C@H]2CNCN[C@@]21F | 0.6 |
| C[C@H]1CC[C@@H]2CNCN[C@]21F | 3.8 |